## Computed interaction energies (gas phase, molecules kept rigid in the shapes that they have in contact, zero with the same shapes far apart, machine-learned potential, ±0.1 kcal/mol)

### CO[SiH2]C and dimethylamine, CNC, Si···N

| distance (Å) | energy (kcal/mol) |
| --- | --- |
| 2.14 | -3.6 |
| 2.34 | -8.1 |
| 2.54 | -9.1 |
| 2.74 | -8.6 |
| 2.94 | -7.5 |
| 3.24 | -5.7 |
| 3.54 | -4.1 |
| 4.04 | -2.3 |
| 4.54 | -1.3 |
| 5.54 | -0.5 |
| 6.54 | -0.2 |
| 8.54 | -0.1 |

### O[C@@H](Cl)CS and chloromethane, CCl, H···Cl

| distance (Å) | energy (kcal/mol) |
| --- | --- |
| 2.05 | -2.7 |
| 2.25 | -5.3 |
| 2.45 | -5.9 |
| 2.65 | -5.6 |
| 2.85 | -4.9 |
| 3.15 | -3.8 |
| 3.45 | -2.8 |
| 3.95 | -1.7 |
| 4.45 | -1.1 |
| 5.45 | -0.5 |
| 6.45 | -0.2 |
| 8.45 | -0.1 |